Geometry and vibrations of C=C[C@@H](OC)OC/C=C/NC(C)=O, C9H15NO3, calculated (isolated molecules, Å, at the energy minimum):

Frequencies (harmonic, cm-1): 15, 28, 37, 54, 82, 89, 122, 131, 147, 188, 204, 227, 254, 329, 344, 354, 421, 470, 509, 527, 572, 605, 618, 641, 750, 826, 935, 962, 966, 969, 978, 989, 1008, 1018, 1036, 1058, 1094, 1118, 1158, 1172, 1189, 1211, 1236, 1250, 1268, 1310, 1315, 1328, 1383, 1395, 1405, 1411, 1451, 1478, 1481, 1496, 1497, 1517, 1526, 1543, 1697, 1734, 1769, 3006, 3017, 3020, 3056, 3067, 3089, 3133, 3151, 3156, 3157, 3161, 3173, 3216, 3255, 3647
Zero-point energy: 617.3 kJ/mol
Entropy at 298.15 K (vibrations below 60 cm^-1 counted as 60): 528.0 J/(mol K)
Rotational constants (GHz): 1.913, 0.255, 0.239

28
C=C[C@@H](OC)OC/C=C/NC(C)=O
C -4.12 1.78 -0.71
C -3.45 1.25 0.31
C -2.83 -0.12 0.31
O -2.93 -0.67 -0.96
C -2.54 -2.03 -1.00
O -1.49 -0.09 0.78
C -0.61 0.67 -0.05
C 0.73 0.67 0.60
C 1.80 0.15 0.01
N 3.07 0.14 0.57
C 4.16 -0.42 -0.06
C 5.44 -0.38 0.73
O 4.08 -0.93 -1.16
H -4.55 2.77 -0.63
H -4.25 1.23 -1.63
H -3.32 1.80 1.24
H -3.34 -0.76 1.04
H -3.15 -2.62 -0.31
H -1.49 -2.15 -0.74
H -2.71 -2.38 -2.01
H -0.55 0.24 -1.05
H -1.00 1.69 -0.14
H 0.80 1.11 1.59
H 1.76 -0.31 -0.97
H 3.20 0.54 1.48
H 6.26 -0.19 0.05
H 5.60 -1.36 1.18
H 5.43 0.37 1.52